Reaction energies (calculated, gas phase, 298.15 K, from a machine-learned potential, ±3 kJ/mol)

| reaction | type | reaction enthalpy (kJ/mol) |
| --- | --- | --- |
| COC(=O)CC(=O)CC#N + methane, C → hydrogen cyanide, C#N + CCC(=O)CC(=O)OC | exchange of groups with methane | 31 |
| COC(=O)CC(=O)CC#N + water, O → COC(=O)CC(O)(O)CC#N | hydration of the carbonyl group | -43 |